Bond dissociation enthalpies, computed (isolated molecules, 298.15 K, ±0.02 eV)

**C#CCC(F)C(C)(C)C**

| bond | radicals formed | bond dissociation enthalpy (eV) |
| --- | --- | --- |
| C-C | C#C[CH2] + CC(C)(C)[CH]F | 3.425 |
| C-C | C#CCC(F)[C](C)C + [CH3] | 3.730 |
| C-C | C#CC[CH]F + C[C](C)C | 3.838 |
| C-H | C#C[CH]C(F)C(C)(C)C + [H] | 3.840 |
| C-H | C#CC[C](F)C(C)(C)C + [H] | 4.280 |
| C-H | C#CCC(F)C([CH2])(C)C + [H] | 4.411 |
| C-F | C#CC[CH]C(C)(C)C + [F] | 4.971 |
| C-C | [C]#C + [CH2]C(F)C(C)(C)C | 5.391 |
| C-H | [C]#CCC(F)C(C)(C)C + [H] | 5.784 |

**C#CCC(F)CC(=C)C**

| bond | radicals formed | bond dissociation enthalpy (eV) |
| --- | --- | --- |
| C-C | C#CC[CH]F + [CH2]C(=C)C | 3.454 |
| C-C | C#C[CH2] + C=C(C)C[CH]F | 3.501 |
| C-H | C#CCC(F)CC([CH2])=C + [H] | 3.828 |
| C-H | C#CCC(F)[CH]C(=C)C + [H] | 3.852 |
| C-H | C#C[CH]C(F)CC(=C)C + [H] | 3.946 |
| C-H | C#CC[C](F)CC(=C)C + [H] | 4.289 |
| C-C | C#CCC([CH2])F + C=[C]C | 4.313 |
| C-C | C#CCC(F)C[C]=C + [CH3] | 4.328 |
| C-H | [CH]=C(C)CC(F)CC#C + [H] | 4.862 |
| C-F | C#CC[CH]CC(=C)C + [F] | 4.996 |
| C-C | [C]#C + [CH2]C(F)CC(=C)C | 5.470 |
| C-H | [C]#CCC(F)CC(=C)C + [H] | 5.785 |

**C#CCC(F)CC(C)C**

| bond | radicals formed | bond dissociation enthalpy (eV) |
| --- | --- | --- |
| C-C | C#C[CH2] + CC(C)C[CH]F | 3.482 |
| C-C | C#CCC(F)C[CH]C + [CH3] | 3.827 |
| C-C | C#CCC([CH2])F + C[CH]C | 3.855 |
| C-H | C#C[CH]C(F)CC(C)C + [H] | 3.927 |
| C-C | C#CC[CH]F + [CH2]C(C)C | 4.029 |
| C-H | C#CCC(F)C[C](C)C + [H] | 4.194 |
| C-H | C#CC[C](F)CC(C)C + [H] | 4.294 |
| C-H | C#CCC(F)[CH]C(C)C + [H] | 4.356 |
| C-H | C#CCC(F)CC([CH2])C + [H] | 4.413 |
| C-F | C#CC[CH]CC(C)C + [F] | 5.013 |
| C-C | [C]#C + [CH2]C(F)CC(C)C | 5.472 |
| C-H | [C]#CCC(F)CC(C)C + [H] | 5.787 |

**C#CCCC(F)Br**

| bond | radicals formed | bond dissociation enthalpy (eV) |
| --- | --- | --- |
| C-Br | C#CCC[CH]F + [Br] | 3.079 |
| C-C | C#C[CH2] + [CH2]C(F)Br | 3.394 |
| C-H | C#C[CH]CC(F)Br + [H] | 3.895 |
| C-C | C#CC[CH2] + F[CH]Br | 4.072 |
| C-H | C#CCC[C](F)Br + [H] | 4.293 |
| C-H | C#CC[CH]C(F)Br + [H] | 4.296 |
| C-F | C#CCC[CH]Br + [F] | 4.855 |
| C-C | [C]#C + [CH2]CC(F)Br | 5.439 |
| C-H | [C]#CCCC(F)Br + [H] | 5.789 |

**C#CCCC(F)CCl**

| bond | radicals formed | bond dissociation enthalpy (eV) |
| --- | --- | --- |
| C-C | C#C[CH2] + [CH2]C(F)CCl | 3.488 |
| C-Cl | C#CCCC([CH2])F + [Cl] | 3.662 |
| C-H | C#C[CH]CC(F)CCl + [H] | 3.878 |
| C-C | C#CCC[CH]F + [CH2]Cl | 3.894 |
| C-C | C#CC[CH2] + F[CH]CCl | 3.977 |
| C-H | C#CCC[C](F)CCl + [H] | 4.195 |
| C-H | C#CCCC(F)[CH]Cl + [H] | 4.269 |
| C-H | C#CC[CH]C(F)CCl + [H] | 4.407 |
| C-F | C#CCC[CH]CCl + [F] | 4.891 |
| C-C | [C]#C + [CH2]CC(F)CCl | 5.437 |
| C-H | [C]#CCCC(F)CCl + [H] | 5.782 |

**C=C(C)CCF**

| bond | radicals formed | bond dissociation enthalpy (eV) |
| --- | --- | --- |
| C-C | [CH2]C(=C)C + [CH2]F | 3.387 |
| C-H | C=C(C)[CH]CF + [H] | 3.797 |
| C-H | [CH2]C(=C)CCF + [H] | 3.830 |
| C-C | C=[C]C + [CH2]CF | 4.273 |
| C-C | C=[C]CCF + [CH3] | 4.298 |
| C-H | C=C(C)C[CH]F + [H] | 4.299 |
| C-H | [CH]=C(C)CCF + [H] | 4.856 |
| C-F | [CH2]CC(=C)C + [F] | 4.879 |

**C=CC(C)F**

| bond | radicals formed | bond dissociation enthalpy (eV) |
| --- | --- | --- |
| C-C | C=C[CH]F + [CH3] | 3.337 |
| C-H | C=C[C](C)F + [H] | 3.595 |
| C-F | C=C[CH]C + [F] | 4.309 |
| C-C | [CH]=C + C[CH]F | 4.371 |
| C-H | [CH2]C(F)C=C + [H] | 4.473 |
| C-H | C=[C]C(C)F + [H] | 4.752 |
| C-H | [CH]=CC(C)F + [H] | 4.828 |

**C=CC(F)CS**

| bond | radicals formed | bond dissociation enthalpy (eV) |
| --- | --- | --- |
| C-C | C=C[CH]F + [CH2]S | 3.044 |
| C-S | [CH2]C(F)C=C + [SH] | 3.293 |
| C-H | C=C[C](F)CS + [H] | 3.681 |
| S-H | C=CC(F)C[S] + [H] | 3.802 |
| C-H | C=CC(F)[CH]S + [H] | 4.092 |
| C-F | C=C[CH]CS + [F] | 4.304 |
| C-C | [CH]=C + F[CH]CS | 4.358 |
| C-H | C=[C]C(F)CS + [H] | 4.764 |
| C-H | [CH]=CC(F)CS + [H] | 4.839 |